Conformers, computed (isolated molecules, atoms numbered as in the SMILES, hydrogens last, from a machine-learned potential, ±0.1 kcal/mol):

**C[C@H]1[C@H](C)[C@](CNN)([Si](C)(C)C)CC[C@@H]1S(N)(=O)=O**

conformer,shape,energy above the lowest (kcal/mol)
1,C3-C5-C6-N7 54°; C5-C6-N7-N8 178°; C6-N7-N8-H31 -32°; C3-C5-Si9-C10 -156°; C14-C15-S16-N17 -75°; C1 on C2 equatorial; C4 on C3 equatorial; C6 on C5 equatorial; Si9 on C5 axial; S16 on C15 equatorial,0.00
2,C3-C5-C6-N7 55°; C5-C6-N7-N8 -174°; C6-N7-N8-H31 158°; C3-C5-Si9-C10 -35°; C14-C15-S16-N17 154°; C1 on C2 equatorial; C4 on C3 equatorial; C6 on C5 equatorial; Si9 on C5 axial; S16 on C15 equatorial,0.92
3,C3-C5-C6-N7 -170°; C5-C6-N7-N8 -175°; C6-N7-N8-H31 31°; C3-C5-Si9-C10 76°; C14-C15-S16-N17 174°,0.93
4,C3-C5-C6-N7 -55°; C5-C6-N7-N8 -178°; C6-N7-N8-H31 31°; C3-C5-Si9-C10 -50°; C14-C15-S16-N17 62°,1.48
5,C3-C5-C6-N7 176°; C5-C6-N7-N8 -180°; C6-N7-N8-H31 -63°; C3-C5-Si9-C10 -32°; C14-C15-S16-N17 155°; C1 on C2 equatorial; C4 on C3 equatorial; C6 on C5 equatorial; Si9 on C5 axial; S16 on C15 equatorial,1.63

**C[C@H]1[C@H](C)[C@@](CNN)([Si](C)(C)C)CC[C@H]1S(N)(=O)=O**

conformer,shape,energy above the lowest (kcal/mol)
1,C3-C5-C6-N7 -66°; C5-C6-N7-N8 -180°; C6-N7-N8-H31 -31°; C3-C5-Si9-C10 -89°; C14-C15-S16-N17 -51°; C1 on C2 equatorial; C4 on C3 equatorial; C6 on C5 axial; Si9 on C5 equatorial; S16 on C15 axial,0.00
2,C3-C5-C6-N7 64°; C5-C6-N7-N8 -178°; C6-N7-N8-H31 31°; C3-C5-Si9-C10 98°; C14-C15-S16-N17 -69°; C1 on C2 axial; C4 on C3 axial; C6 on C5 equatorial; Si9 on C5 axial; S16 on C15 equatorial,0.41
3,C3-C5-C6-N7 64°; C5-C6-N7-N8 -177°; C6-N7-N8-H31 -86°; C3-C5-Si9-C10 -29°; C14-C15-S16-N17 176°; C1 on C2 axial; C4 on C3 axial; C6 on C5 equatorial; Si9 on C5 axial; S16 on C15 equatorial,1.48
4,C3-C5-C6-N7 82°; C5-C6-N7-N8 167°; C6-N7-N8-H31 84°; C3-C5-Si9-C10 73°; C14-C15-S16-N17 -49°,1.91
5,C3-C5-C6-N7 -166°; C5-C6-N7-N8 -176°; C6-N7-N8-H31 31°; C3-C5-Si9-C10 -178°; C14-C15-S16-N17 -161°,3.32

**CN(C)CN(C)/C=C/c1ccc(F)cc1**

conformer,shape,energy above the lowest (kcal/mol)
1,C1-N2-C4-N5 171°; N2-C4-N5-C6 -59°; C4-N5-C7-C8 -157°; C7-C8-C9-C10 -157°,0.00
2,C1-N2-C4-N5 -67°; N2-C4-N5-C6 -60°; C4-N5-C7-C8 -160°; C7-C8-C9-C10 -16°,0.22
3,C1-N2-C4-N5 -62°; N2-C4-N5-C6 -82°; C4-N5-C7-C8 -166°; C7-C8-C9-C10 23°,1.00
4,C1-N2-C4-N5 -169°; N2-C4-N5-C6 -160°; C4-N5-C7-C8 150°; C7-C8-C9-C10 -19°,1.11
5,C1-N2-C4-N5 64°; N2-C4-N5-C6 -84°; C4-N5-C7-C8 -169°; C7-C8-C9-C10 -18°,1.12

**CN[C@]12CC[C@H]1CC[C@H]2Cc1cnnc2c1[C@@H](N(C)C)C2**

conformer,shape,energy above the lowest (kcal/mol)
1,C1-N2-C3-C4 164°; C8-C9-C10-C11 -167°; C9-C10-C11-C12 58°; C16-C17-N18-C19 179°,0.00
2,C1-N2-C3-C4 161°; C8-C9-C10-C11 -68°; C9-C10-C11-C12 -91°; C16-C17-N18-C19 38°,0.14
3,C1-N2-C3-C4 172°; C8-C9-C10-C11 -168°; C9-C10-C11-C12 -114°; C16-C17-N18-C19 -86°,0.35
4,C1-N2-C3-C4 -78°; C8-C9-C10-C11 -70°; C9-C10-C11-C12 114°; C16-C17-N18-C19 55°,0.96
5,C1-N2-C3-C4 175°; C8-C9-C10-C11 -64°; C9-C10-C11-C12 -80°; C16-C17-N18-C19 173°,1.72

**CN[C@]12CC[C@H]1CC[C@@H]2Cc1cnnc2c1[C@H](N(C)C)C2**

conformer,shape,energy above the lowest (kcal/mol)
1,C1-N2-C3-C4 58°; C8-C9-C10-C11 168°; C9-C10-C11-C12 -70°; C16-C17-N18-C19 176°; hydrogen bond N2-H···N18 2.25 Å,0.00
2,C1-N2-C3-C4 53°; C8-C9-C10-C11 176°; C9-C10-C11-C12 121°; C16-C17-N18-C19 -177°,2.12
3,C1-N2-C3-C4 -62°; C8-C9-C10-C11 -49°; C9-C10-C11-C12 -79°; C16-C17-N18-C19 176°,2.18
4,C1-N2-C3-C4 49°; C8-C9-C10-C11 169°; C9-C10-C11-C12 -52°; C16-C17-N18-C19 69°,2.58
5,C1-N2-C3-C4 -72°; C8-C9-C10-C11 58°; C9-C10-C11-C12 -86°; C16-C17-N18-C19 70°,2.91

**CN[C@]12CC[C@@H]1CC[C@H]2Cc1cnnc2c1[C@H](N(C)C)C2**

conformer,shape,energy above the lowest (kcal/mol)
1,C1-N2-C3-C4 -80°; C8-C9-C10-C11 -65°; C9-C10-C11-C12 149°; C16-C17-N18-C19 -51°,0.00
2,C1-N2-C3-C4 -79°; C8-C9-C10-C11 -73°; C9-C10-C11-C12 -78°; C16-C17-N18-C19 -59°,1.13
3,C1-N2-C3-C4 -78°; C8-C9-C10-C11 -161°; C9-C10-C11-C12 -95°; C16-C17-N18-C19 178°,1.32
4,C1-N2-C3-C4 -81°; C8-C9-C10-C11 179°; C9-C10-C11-C12 13°; C16-C17-N18-C19 -50°,1.53
5,C1-N2-C3-C4 -84°; C8-C9-C10-C11 -175°; C9-C10-C11-C12 -120°; C16-C17-N18-C19 -58°,1.87